# Conformers (computed, gas phase, atoms numbered as in the SMILES, hydrogens last, ±0.1 kcal/mol)

## CC(C)C/C(CN)=N\O

conformer: shape, ΔE (kcal/mol)
1: C1-C2-C4-C5 178°; C2-C4-C5-C6 106°; C4-C5-C6-N7 -177°; C5-C6-N7-H21 -56°; C5-N8-O9-H23 -178°, 0.00
2: C1-C2-C4-C5 -64°; C2-C4-C5-C6 -81°; C4-C5-C6-N7 177°; C5-C6-N7-H21 -59°; C5-N8-O9-H23 178°, 0.29
3: C1-C2-C4-C5 59°; C2-C4-C5-C6 87°; C4-C5-C6-N7 -60°; C5-C6-N7-H21 172°; C5-N8-O9-H23 -177°, 0.95
4: C1-C2-C4-C5 66°; C2-C4-C5-C6 93°; C4-C5-C6-N7 66°; C5-C6-N7-H21 71°; C5-N8-O9-H23 -178°, 1.59

## CC[C@@H]1CCC[C@@H]2SC[C@@H]3CNC[C@@H]3[C@]12C(=O)OC

1: C1-C2-C3-C4 44°; C14-C15-C16-O17 160°; C15-C16-O18-C19 -177°, 0.00
2: C1-C2-C3-C4 -63°; C14-C15-C16-O17 3°; C15-C16-O18-C19 -179°, 0.90
3: C1-C2-C3-C4 -62°; C14-C15-C16-O17 98°; C15-C16-O18-C19 176°, 1.73
4: C1-C2-C3-C4 -64°; C14-C15-C16-O17 -4°; C15-C16-O18-C19 180°, 1.96
5: C1-C2-C3-C4 -63°; C14-C15-C16-O17 167°; C15-C16-O18-C19 -177°, 2.76

## CC[C@@H]1CCC[C@@H]2SC[C@@H]3CNC[C@H]3[C@@]12C(=O)OC

1: C1-C2-C3-C4 -72°; C14-C15-C16-O17 3°; C15-C16-O18-C19 177°, 0.00
2: C1-C2-C3-C4 -74°; C14-C15-C16-O17 173°; C15-C16-O18-C19 -176°, 0.88
3: C1-C2-C3-C4 46°; C14-C15-C16-O17 6°; C15-C16-O18-C19 177°, 2.15
4: C1-C2-C3-C4 -80°; C14-C15-C16-O17 -160°; C15-C16-O18-C19 176°, 2.87

## CC[C@@H]1CCC[C@@H]2SC[C@H]3CNC[C@H]3[C@]12C(=O)OC

1: C1-C2-C3-C4 -81°; C14-C15-C16-O17 2°; C15-C16-O18-C19 -177°, 0.00
2: C1-C2-C3-C4 -55°; C14-C15-C16-O17 111°; C15-C16-O18-C19 177°; C2 on C3 axial; S8 on C7 axial; C14 on C15 equatorial; C16 on C15 axial; C6 on C7 equatorial; C11 on C10 equatorial; C13 on C14 axial; C16 on C15 equatorial; C3 on C15 axial, 0.43
3: C1-C2-C3-C4 -165°; C14-C15-C16-O17 -175°; C15-C16-O18-C19 176°, 1.09
4: C1-C2-C3-C4 -176°; C14-C15-C16-O17 -174°; C15-C16-O18-C19 176°, 2.92
5: C1-C2-C3-C4 -64°; C14-C15-C16-O17 110°; C15-C16-O18-C19 176°, 5.28